Relaxed molecules: computed positions (Å); atoms in the order of the SMILES, hydrogens last

**CN(C)CC(=O)/C=C/c1ccccc1**

Bonds of each atom but hydrogen, with their lengths:
C1: N2 1.454, H15 1.089, H16 1.100, H17 1.088
N2: C1 1.454, C3 1.452, C4 1.451
C3: N2 1.452, H18 1.100, H19 1.089, H20 1.089
C4: N2 1.451, C5 1.519, H21 1.100, H22 1.094
C5: C4 1.519, O6 1.216, C7 1.480
O6: C5 1.216
C7: C5 1.480, C8 1.342, H23 1.081
C8: C7 1.342, C9 1.462, H24 1.085
C9: C8 1.462, C10 1.401, C14 1.397
C10: C9 1.401, C11 1.386, H25 1.082
C11: C10 1.386, C12 1.393, H26 1.081
C12: C11 1.393, C13 1.390, H27 1.081
C13: C12 1.390, C14 1.390, H28 1.081
C14: C9 1.397, C13 1.390, H29 1.082

Double bonds: C5=O6, C7=C8
Aromatic bonds: C9:C10, C9:C14, C10:C11, C11:C12, C12:C13, C13:C14

C7=C8 E: C5 and C9 on opposite sides

29
CN(C)CC(=O)/C=C/c1ccccc1
C 2.324 2.163 -0.294
N 2.707 0.776 -0.504
C 4.147 0.629 -0.387
C 2.256 0.319 -1.805
C 0.744 0.224 -1.914
O 0.189 0.493 -2.962
C 0.013 -0.244 -0.715
C -1.327 -0.311 -0.729
C -2.194 -0.739 0.367
C -1.699 -1.237 1.579
C -2.566 -1.623 2.589
C -3.944 -1.518 2.412
C -4.448 -1.026 1.214
C -3.578 -0.644 0.200
H 1.241 2.263 -0.346
H 2.770 2.832 -1.045
H 2.649 2.484 0.694
H 4.690 1.228 -1.133
H 4.422 -0.416 -0.519
H 4.466 0.948 0.604
H 2.607 0.957 -2.630
H 2.648 -0.688 -1.973
H 0.607 -0.493 0.153
H -1.823 -0.008 -1.645
H -0.631 -1.328 1.729
H -2.169 -2.011 3.517
H -4.616 -1.819 3.203
H -5.516 -0.942 1.069
H -3.970 -0.265 -0.734

**COc1ccc(CN(C)/C=C/S)cc1**

Bonds of each atom but hydrogen, with their lengths:
C1: O2 1.415, H15 1.085, H16 1.091, H17 1.090
O2: C1 1.415, C3 1.359
C3: O2 1.359, C4 1.398, C14 1.390
C4: C3 1.398, C5 1.381, H18 1.082
C5: C4 1.381, C6 1.401, H19 1.082
C6: C5 1.401, C7 1.508, C13 1.387
C7: C6 1.508, N8 1.457, H20 1.091, H21 1.091
N8: C7 1.457, C9 1.446, C10 1.372
C9: N8 1.446, H22 1.095, H23 1.089, H24 1.088
C10: N8 1.372, C11 1.347, H25 1.084
C11: C10 1.347, S12 1.762, H26 1.079
S12: C11 1.762, H27 1.340
C13: C6 1.387, C14 1.397, H28 1.083
C14: C3 1.390, C13 1.397, H29 1.079

Double bond: C10=C11
Aromatic bonds: C3:C4, C3:C14, C4:C5, C5:C6, C6:C13, C13:C14

C10=C11 E: N8 and S12 on opposite sides

29
COc1ccc(CN(C)/C=C/S)cc1
C -1.760 0.963 -4.479
O -1.781 1.510 -3.174
C -0.879 1.016 -2.286
C -0.930 1.566 -1.002
C -0.054 1.133 -0.026
C 0.897 0.141 -0.300
C 1.835 -0.349 0.775
N 1.159 -0.946 1.919
C 0.312 -2.080 1.625
C 0.777 -0.111 2.938
C -0.253 -0.294 3.787
S -0.586 0.905 5.034
C 0.930 -0.399 -1.577
C 0.055 0.029 -2.578
H -2.542 1.475 -5.029
H -1.969 -0.108 -4.459
H -0.799 1.137 -4.964
H -1.667 2.331 -0.797
H -0.112 1.562 0.966
H 2.511 -1.092 0.349
H 2.446 0.471 1.154
H -0.680 -1.776 1.274
H 0.194 -2.687 2.521
H 0.786 -2.683 0.853
H 1.408 0.762 3.061
H -0.940 -1.121 3.690
H -0.128 0.231 6.098
H 1.653 -1.171 -1.810
H 0.115 -0.414 -3.560